Enthalpies of isomers of C17H22N2O3S, calculated (isolated molecules, 298.15 K, ±0.3 kcal/mol)

isomer: ΔH relative to the lowest isomer listed (kcal/mol)
CC(=O)[C@@H]1OCC[C@]2(C(=O)Cc3ccncn3)CCCCS[C@H]12: 0.0
CC(=O)[C@@H]1OCC[C@]2(C(=O)Cc3ccncn3)CCCCS[C@@H]12: 2.8
CC(=O)[C@@H]1OCC[C@@]2(C(=O)Cc3ccncn3)CCCCS[C@@H]12: 3.2
CC(=O)[C@@H]1OCC[C@@]2(C(=O)Cc3ccncn3)CCCCS[C@H]12: 5.7